Conformers, computed (gas phase, atoms numbered as in the SMILES, hydrogens last, ±0.1 kcal/mol)

CC(=O)N[C@H]1Cc2nocc2SC[C@H]1C(=O)Nc1ccccc1

| conformer | shape | ΔE (kcal/mol) |
| --- | --- | --- |
| 1 | C1-C2-N4-C5 -171°; C2-N4-C5-C6 117°; C13-C14-C15-O16 -46°; C14-C15-N17-C18 177°; C15-N17-C18-C19 175°; hydrogen bond N17-H···O3 1.90 Å | 0.00 |
| 2 | C1-C2-N4-C5 178°; C2-N4-C5-C6 176°; C13-C14-C15-O16 49°; C14-C15-N17-C18 -170°; C15-N17-C18-C19 165°; hydrogen bond N17-H···O3 2.25 Å | 2.03 |
| 3 | C1-C2-N4-C5 174°; C2-N4-C5-C6 156°; C13-C14-C15-O16 131°; C14-C15-N17-C18 -180°; C15-N17-C18-C19 178° | 3.87 |
| 4 | C1-C2-N4-C5 -178°; C2-N4-C5-C6 134°; C13-C14-C15-O16 28°; C14-C15-N17-C18 -171°; C15-N17-C18-C19 -7° | 3.95 |
| 5 | C1-C2-N4-C5 168°; C2-N4-C5-C6 153°; C13-C14-C15-O16 -158°; C14-C15-N17-C18 177°; C15-N17-C18-C19 -174°; hydrogen bond N4-H···O16 2.28 Å | 4.16 |

CC(=O)N[C@H]1Cc2nocc2SC[C@@H]1C(=O)Nc1ccccc1

| conformer | shape | ΔE (kcal/mol) |
| --- | --- | --- |
| 1 | C1-C2-N4-C5 -178°; C2-N4-C5-C6 -69°; C13-C14-C15-O16 -49°; C14-C15-N17-C18 171°; C15-N17-C18-C19 -162°; hydrogen bond N17-H···O3 2.25 Å | 0.00 |
| 2 | C1-C2-N4-C5 -178°; C2-N4-C5-C6 121°; C13-C14-C15-O16 85°; C14-C15-N17-C18 -179°; C15-N17-C18-C19 -19°; hydrogen bond N17-H···O3 2.07 Å | 1.54 |
| 3 | C1-C2-N4-C5 -176°; C2-N4-C5-C6 153°; C13-C14-C15-O16 -21°; C14-C15-N17-C18 178°; C15-N17-C18-C19 -4°; hydrogen bond N17-H···O3 2.23 Å | 1.80 |
| 4 | C1-C2-N4-C5 -177°; C2-N4-C5-C6 -63°; C13-C14-C15-O16 -44°; C14-C15-N17-C18 168°; C15-N17-C18-C19 25°; hydrogen bond N17-H···O3 2.17 Å | 3.54 |
| 5 | C1-C2-N4-C5 -178°; C2-N4-C5-C6 -72°; C13-C14-C15-O16 -45°; C14-C15-N17-C18 172°; C15-N17-C18-C19 -169°; hydrogen bond N17-H···O3 2.21 Å | 4.03 |